Calculated reaction thermochemistry (gas phase, 298.15 K, ±4 kJ/mol):

reaction: heat of reaction (kJ/mol); ΔG (kJ/mol)
- COC(=O)c1cccc2ccc(C(C)C)cc12 + chlorine (ClCl) ⇌ COC(=O)c1cc(Cl)cc2ccc(C(C)C)cc12 + hydrogen chloride (Cl): -121.8; -119.3
- COC(=O)c1cccc2ccc(C(C)C)cc12 + chlorine (ClCl) ⇌ CC(C)c1ccc2cccc(C(=O)OCCl)c2c1 + hydrogen chloride (Cl): -113.0; -110.7
- COC(=O)c1cccc2ccc(C(C)C)cc12 + water (O) ⇌ CC(C)c1ccc2cccc(C(=O)O)c2c1 + methanol (CO): 19.9; 14.7
- COC(=O)c1cccc2ccc(C(C)C)cc12 + methane (C) ⇌ propane (CCC) + COC(=O)c1cccc2ccc(C)cc12: 16.0; 6.4